## Reaction energies, computed (gas phase, 298.15 K, machine-learned potential, ±0.6 kcal/mol)

reaction: type | reaction enthalpy (kcal/mol) | Gibbs energy of reaction (kcal/mol) | log10 K
O=CCNC(=O)OCO + water, O -> NCC=O + O=C(O)OCO: hydrolysis of the C(=O)-N bond | 8.9 | 7.5 | -5.5
O=CCNC(=O)OCO + chlorine, ClCl -> O=CC(Cl)NC(=O)OCO + hydrogen chloride, Cl: chlorination of a saturated carbon | -28.4 | -27.8 | 20.4
O=CCNC(=O)OCO + methylamine, CN -> CN=CCNC(=O)OCO + water, O: imine formation with methylamine | -1.9 | -0.9 | 0.7
O=CCNC(=O)OCO + water, O -> O=CCNC(=O)O + OCO: hydrolysis of the C(=O)-O bond | 3.6 | 2.2 | -1.6
O=CCNC(=O)OCO + water, O -> O=C(NCC(O)O)OCO: hydration of the carbonyl group | -8.7 | 3.0 | -2.2
O=CCNC(=O)OCO -> O=CCNC(=O)OC=O + hydrogen, [H][H]: loss of hydrogen from the alcohol | 13.9 | 4.4 | -3.3
O=CCNC(=O)OCO + methane, C -> formaldehyde, C=O + CCNC(=O)OCO: exchange of groups with methane | 9.9 | 8.4 | -6.1
O=CCNC(=O)OCO + hydroxylamine, NO -> O=C(NCC=NO)OCO + water, O: oxime formation | -11.5 | -9.8 | 7.2
O=CCNC(=O)OCS + methanol, CO -> COC(O)CNC(=O)OCS: addition of methanol to the carbonyl group | -12.4 | 0.3 | -0.3
O=CCNC(=O)OCS + chlorine, ClCl -> O=CC(Cl)NC(=O)OCS + hydrogen chloride, Cl: chlorination of a saturated carbon | -28.5 | -27.7 | 20.3
O=CCNC(=O)OCS + hydrogen peroxide, OO -> O=C(O)CNC(=O)OCS + water, O: oxidation of the C(=O)-H group with hydrogen peroxide | -87.8 | -86.6 | 63.5
O=CCNC(=O)OCS + methane, C -> formaldehyde, C=O + CCNC(=O)OCS: exchange of groups with methane | 10.0 | 8.5 | -6.2
O=CCNC(=O)OCS + chlorine, ClCl -> O=CCNC(=O)OC(S)Cl + hydrogen chloride, Cl: chlorination of a saturated carbon | -25.4 | -25.2 | 18.5
O=CCNC(=O)OCS + hydroxylamine, NO -> O=C(NCC=NO)OCS + water, O: oxime formation | -11.7 | -10.2 | 7.5
O=CCNC(=O)OCS + methane, C -> acetaldehyde, CC=O + CNC(=O)OCS: exchange of groups with methane | 3.8 | 0.7 | -0.5
O=CCNC(=O)OCS + water, O -> NCC=O + O=C(O)OCS: hydrolysis of the C(=O)-N bond | 8.9 | 7.4 | -5.4
O=CCOC(=O)NCF + water, O -> NCF + O=CCOC(=O)O: hydrolysis of the C(=O)-N bond | 3.8 | 2.8 | -2.0
O=CCOC(=O)NCF + chlorine, ClCl -> O=CC(Cl)OC(=O)NCF + hydrogen chloride, Cl: chlorination of a saturated carbon | -26.2 | -26.0 | 19.0
O=CCOC(=O)NCF + methane, C -> acetaldehyde, CC=O + COC(=O)NCF: exchange of groups with methane | 0.6 | -2.0 | 1.5
O=CCOC(=O)NCF + water, O -> O=C(O)NCF + O=CCO: hydrolysis of the C(=O)-O bond | -0.7 | -2.0 | 1.5
O=CCOC(=O)NCF + methane, C -> formaldehyde, C=O + CCOC(=O)NCF: exchange of groups with methane | 6.0 | 4.5 | -3.3
O=CCOC(=O)NCF + methylamine, CN -> CN=CCOC(=O)NCF + water, O: imine formation with methylamine | -5.7 | -4.6 | 3.4
O=CCOC(=O)NCF + hydrogen peroxide, OO -> O=C(O)COC(=O)NCF + water, O: oxidation of the C(=O)-H group with hydrogen peroxide | -89.0 | -87.7 | 64.2
O=CCOC(=O)NCF + water, O -> O=C(NCF)OCC(O)O: hydration of the carbonyl group | -9.9 | 1.9 | -1.4
O=CCOC(=O)NCO + methanol, CO -> COC(O)COC(=O)NCO: addition of methanol to the carbonyl group | -14.2 | -1.5 | 1.1
O=CCOC(=O)NCO + chlorine, ClCl -> O=CCOC(=O)NC(O)Cl + hydrogen chloride, Cl: chlorination of a saturated carbon | -30.7 | -30.3 | 22.2
O=CCOC(=O)NCO + water, O -> O=C(O)NCO + O=CCO: hydrolysis of the C(=O)-O bond | 0.2 | -1.7 | 1.2
O=CCOC(=O)NCO + hydrogen, [H][H] -> O=C(NCO)OCCO: hydrogenation of the C=O bond | -19.8 | -12.1 | 8.8
O=CCOC(=O)NCO + hydrogen cyanide, C#N -> N#CC(O)COC(=O)NCO: addition of hydrogen cyanide to the carbonyl group | -12.9 | -1.8 | 1.3
O=CCOC(=O)NCO + methylamine, CN -> CN=CCOC(=O)NCO + water, O: imine formation with methylamine | -5.1 | -4.5 | 3.3
O=CCOC(=O)NCO + water, O -> NCO + O=CCOC(=O)O: hydrolysis of the C(=O)-N bond | 9.1 | 7.1 | -5.2
O=CCOC(=O)NCO + chlorine, ClCl -> O=CC(Cl)OC(=O)NCO + hydrogen chloride, Cl: chlorination of a saturated carbon | -26.9 | -27.5 | 20.2
O=CCOC(=O)NCS + methylamine, CN -> CN=CCOC(=O)NCS + water, O: imine formation with methylamine | -5.6 | -4.6 | 3.4
O=CCOC(=O)NCS + methane, C -> acetaldehyde, CC=O + COC(=O)NCS: exchange of groups with methane | 1.9 | -0.8 | 0.6
O=CCOC(=O)NCS + water, O -> O=C(NCS)OCC(O)O: hydration of the carbonyl group | -10.1 | 1.5 | -1.1
O=CCOC(=O)NCS + hydrogen cyanide, C#N -> N#CC(O)COC(=O)NCS: addition of hydrogen cyanide to the carbonyl group | -15.9 | -3.9 | 2.9
O=CCOC(=O)NCS + hydroxylamine, NO -> O=C(NCS)OCC=NO + water, O: oxime formation | -13.5 | -12.1 | 8.9
O=CCOC(=O)NCS + hydrogen peroxide, OO -> O=C(O)COC(=O)NCS + water, O: oxidation of the C(=O)-H group with hydrogen peroxide | -88.3 | -86.9 | 63.7
O=CCOC(=O)NCS + water, O -> NCS + O=CCOC(=O)O: hydrolysis of the C(=O)-N bond | 8.5 | 7.1 | -5.2
O=CCOC(=O)NCS + methane, C -> formaldehyde, C=O + CCOC(=O)NCS: exchange of groups with methane | 7.2 | 5.7 | -4.2
C#CCCOC(=O)O + water, O -> (2-hydroxyethyl)acetylene, C#CCCO + O=C(O)O: hydrolysis of the C(=O)-O bond | 2.9 | 2.2 | -1.6
C#CCCOC(=O)O + chlorine, ClCl -> C#CC(Cl)COC(=O)O + hydrogen chloride, Cl: chlorination of a saturated carbon | -25.3 | -24.5 | 17.9
C#CCCOC(=O)O + methanol, CO -> C#CCCOC(=O)OC + water, O: esterification with methanol | -4.7 | -3.6 | 2.6
C#CCCOC(=O)O + methane, C -> acetylene, C#C + CCCOC(=O)O: exchange of groups with methane | 6.1 | 6.1 | -4.5
C#CCCOC(=O)O + methylamine, CN -> C#CCCOC(=O)NC + water, O: condensation of the acid with methylamine | -9.1 | -8.8 | 6.5
C#CCCOC(=O)O + methane, C -> ethylacetylene, C#CCC + COC(=O)O: exchange of groups with methane | 4.7 | 2.6 | -1.9
C#CCCOC(=O)O + hydrogen, [H][H] -> C=CCCOC(=O)O: hydrogenation of the C#C bond to C=C | -40.4 | -31.6 | 23.2
C#CCCOC(=O)O + chlorine, ClCl -> C#CCC(Cl)OC(=O)O + hydrogen chloride, Cl: chlorination of a saturated carbon | -28.7 | -28.0 | 20.5
C=CCCOC(=O)O + bromine, BrBr -> O=C(O)OCCC(Br)CBr: addition of bromine to the C=C bond | -28.9 | -17.1 | 12.5
C=CCCOC(=O)O + methane, C -> propene, C=CC + CCOC(=O)O: exchange of groups with methane | 1.8 | -0.2 | 0.1
C=CCCOC(=O)O + methylamine, CN -> C=CCCOC(=O)NC + water, O: condensation of the acid with methylamine | -8.8 | -8.5 | 6.3
C=CCCOC(=O)O + hydrogen, [H][H] -> CCCCOC(=O)O: hydrogenation of the C=C bond | -30.6 | -21.9 | 16.0
C=CCCOC(=O)O + water, O -> C=CCCO + O=C(O)O: hydrolysis of the C(=O)-O bond | 3.3 | 2.7 | -2.0
C=CCCOC(=O)O + hydrogen bromide, Br -> O=C(O)OCCCCBr: addition of hydrogen bromide to the C=C bond | -17.4 | -5.9 | 4.3
C=CCCOC(=O)O + 1,3-butadiene, C=CC=C -> O=C(O)OCCC1CC=CCC1: Diels-Alder reaction with 1,3-butadiene | -39.8 | -24.6 | 18.0
C=CCCOC(=O)O + methanol, CO -> C=CCCOC(=O)OC + water, O: esterification with methanol | -4.6 | -3.1 | 2.3
CC#CCOC(=O)O + methane, C -> propyne, C#CC + CCOC(=O)O: exchange of groups with methane | 1.6 | 1.3 | -0.9
CC#CCOC(=O)O + chlorine, ClCl -> CC#CC(Cl)OC(=O)O + hydrogen chloride, Cl: chlorination of a saturated carbon | -26.8 | -26.3 | 19.3
CC#CCOC(=O)O + chlorine, ClCl -> O=C(O)OCC#CCCl + hydrogen chloride, Cl: chlorination of a saturated carbon | -23.6 | -22.7 | 16.6
CC#CCOC(=O)O + hydrogen, [H][H] -> CC=CCOC(=O)O: hydrogenation of the C#C bond to C=C | -41.6 | -31.8 | 23.3
CC#CCOC(=O)O + water, O -> CC#CCO + O=C(O)O: hydrolysis of the C(=O)-O bond | 2.9 | 1.9 | -1.4
CC#CCOC(=O)O + methylamine, CN -> CC#CCOC(=O)NC + water, O: condensation of the acid with methylamine | -9.1 | -8.9 | 6.5
CC#CCOC(=O)O + methanol, CO -> CC#CCOC(=O)OC + water, O: esterification with methanol | -4.6 | -3.5 | 2.5
CC#CCOC(=O)O + methane, C -> CC#CC + COC(=O)O: exchange of groups with methane | 0.8 | -0.2 | 0.2
CC(=O)CCOC(=O)O + hydrogen cyanide, C#N -> CC(O)(C#N)CCOC(=O)O: addition of hydrogen cyanide to the carbonyl group | -10.1 | 2.7 | -2.0
CC(=O)CCOC(=O)O + water, O -> CC(=O)CCO + O=C(O)O: hydrolysis of the C(=O)-O bond | 1.9 | 1.5 | -1.1
CC(=O)CCOC(=O)O + chlorine, ClCl -> CC(=O)C(Cl)COC(=O)O + hydrogen chloride, Cl: chlorination of a saturated carbon | -26.4 | -25.4 | 18.6
CC(=O)CCOC(=O)O + methylamine, CN -> CN=C(C)CCOC(=O)O + water, O: imine formation with methylamine | -0.8 | 0.5 | -0.3
CC(=O)CCOC(=O)O + methylamine, CN -> CNC(=O)OCCC(C)=O + water, O: condensation of the acid with methylamine | -8.9 | -8.5 | 6.2
CC(=O)CCOC(=O)O + chlorine, ClCl -> CC(=O)CC(Cl)OC(=O)O + hydrogen chloride, Cl: chlorination of a saturated carbon | -29.5 | -28.6 | 21.0
CC(=O)CCOC(=O)O + hydroxylamine, NO -> CC(CCOC(=O)O)=NO + water, O: oxime formation | -10.8 | -8.4 | 6.1
CC(=O)CCOC(=O)O + water, O -> CC(O)(O)CCOC(=O)O: hydration of the carbonyl group | -6.7 | 6.1 | -4.5
CC(=O)COC(=O)O + chlorine, ClCl -> CC(=O)C(Cl)OC(=O)O + hydrogen chloride, Cl: chlorination of a saturated carbon | -26.9 | -26.5 | 19.4
CC(=O)COC(=O)O + water, O -> CC(=O)CO + O=C(O)O: hydrolysis of the C(=O)-O bond | 0.0 | -1.0 | 0.7
CC(=O)COC(=O)O + chlorine, ClCl -> O=C(CCl)COC(=O)O + hydrogen chloride, Cl: chlorination of a saturated carbon | -24.6 | -23.7 | 17.4
CC(=O)COC(=O)O + methylamine, CN -> CN=C(C)COC(=O)O + water, O: imine formation with methylamine | -0.7 | 0.0 | 0.0
CC(=O)COC(=O)O + water, O -> CC(O)(O)COC(=O)O: hydration of the carbonyl group | -8.1 | 4.3 | -3.2
CC(=O)COC(=O)O + methanol, CO -> COC(=O)OCC(C)=O + water, O: esterification with methanol | -4.8 | -3.7 | 2.7
CC(=O)COC(=O)O + methanol, CO -> COC(C)(O)COC(=O)O: addition of methanol to the carbonyl group | -11.8 | 2.3 | -1.7
CC(=O)COC(=O)O + methylamine, CN -> CNC(=O)OCC(C)=O + water, O: condensation of the acid with methylamine | -9.7 | -9.1 | 6.7
CC(=O)OCOC(=O)O + chlorine, ClCl -> O=C(O)OCOC(=O)CCl + hydrogen chloride, Cl: chlorination of a saturated carbon | -21.9 | -20.9 | 15.3
CC(=O)OCOC(=O)O + methane, C -> ethane, CC + O=COCOC(=O)O: exchange of groups with methane | 11.3 | 11.1 | -8.1
CC(=O)OCOC(=O)O + water, O -> CC(=O)OCO + O=C(O)O: hydrolysis of the C(=O)-O bond | -2.0 | -2.4 | 1.8
CC(=O)OCOC(=O)O + chlorine, ClCl -> CC(=O)OC(Cl)OC(=O)O + hydrogen chloride, Cl: chlorination of a saturated carbon | -27.2 | -26.5 | 19.4
CC(=O)OCOC(=O)O + methylamine, CN -> CNC(=O)OCOC(C)=O + water, O: condensation of the acid with methylamine | -10.0 | -9.6 | 7.0
CC(=O)OCOC(=O)O + water, O -> acetic acid, CC(=O)O + O=C(O)OCO: hydrolysis of the C(=O)-O bond | -2.0 | -2.8 | 2.0
CC(=O)OCOC(=O)O + methanol, CO -> COC(=O)OCOC(C)=O + water, O: esterification with methanol | -4.9 | -3.7 | 2.7
CC(C)COC(=O)O + methylamine, CN -> CNC(=O)OCC(C)C + water, O: condensation of the acid with methylamine | -8.6 | -8.5 | 6.2
CC(C)COC(=O)O + methane, C -> isobutane, CC(C)C + COC(=O)O: exchange of groups with methane | 5.6 | 4.2 | -3.1
CC(C)COC(=O)O + methanol, CO -> COC(=O)OCC(C)C + water, O: esterification with methanol | -4.6 | -3.4 | 2.5
CC(C)COC(=O)O + methane, C -> ethane, CC + CCCOC(=O)O: exchange of groups with methane | 4.4 | 3.3 | -2.4
CC(C)COC(=O)O + water, O -> CC(C)CO + O=C(O)O: hydrolysis of the C(=O)-O bond | 4.9 | 3.9 | -2.8
CC(C)COC(=O)O + chlorine, ClCl -> CC(CCl)COC(=O)O + hydrogen chloride, Cl: chlorination of a saturated carbon | -28.6 | -27.8 | 20.4
CC(C)COC(=O)O + chlorine, ClCl -> CC(C)C(Cl)OC(=O)O + hydrogen chloride, Cl: chlorination of a saturated carbon | -30.2 | -29.4 | 21.6